**Proton affinities (computed, isolated molecules, 298.15 K, from a machine-learned potential, ±0.02 eV)**

**OCC(Cl)C(F)F**

ion formed: atom, proton affinity (eV)
- [OH2+]CC(Cl)C(F)F: O, 7.908

**OCC(Cl)C1CO1**

- OCC(Cl)C1C[OH+]1: O, 8.592
- [OH2+]CC(Cl)C1CO1: O, 8.526

**OCC(Cl)Cl**

- [OH2+]CC(Cl)Cl: O, 7.740

**OCC(Cl)Oc1ccccc1**

- OCC(Cl)[OH+]c1ccccc1: O, 8.192
- [OH2+]CC(Cl)Oc1ccccc1: O, 8.139

**OCC(Cl)c1ccncc1**

- OCC(Cl)c1cc[nH+]cc1: N, 9.713
- [OH2+]CC(Cl)c1ccncc1: O, 7.935

**OCC(O)Cl**

- OC(Cl)C[OH2+]: O, 7.934
- OCC([OH2+])Cl: O, 7.805

**C#CC(O)C(=O)OC**

- C#CC(O)C(=[OH+])OC: O, 8.584
- C#CC(O)C(=O)[OH+]C: O, 7.755

**C#CC(O)C(=O)OCBr**

- C#CC(O)C(=[OH+])OCBr: O, 8.372
- C#CC([OH2+])C(=O)OCBr: O, 8.064
- C#CC(O)C(=O)[OH+]CBr: O, 7.589